**Vibrations of CS/C=C/C=C\C=C/c1ccc(C#N)cc1, C14H13NS, calculated (isolated molecules, harmonic)**

Harmonic vibrations (cm^-1): 19, 29, 34, 69, 75, 103, 137, 143, 157, 165, 209, 227, 259, 317, 356, 390, 409, 415, 430, 530, 544, 569, 572, 651, 682, 714, 738, 760, 772, 799, 829, 843, 858, 868, 876, 948, 977, 980, 985, 994, 995, 1011, 1024, 1039, 1130, 1146, 1196, 1212, 1223, 1231, 1260, 1281, 1316, 1323, 1342, 1360, 1400, 1434, 1475, 1477, 1491, 1542, 1586, 1602, 1646, 1657, 1664, 2278, 3051, 3141, 3144, 3151, 3154, 3155, 3171, 3180, 3186, 3187, 3199, 3210, 3213
Zero-point energy: 142.8 kcal/mol
Entropy at 298.15 K (vibrations below 60 cm^-1 counted as 60): 542.9 J/(mol K)
Rotational constants (GHz): 1.929, 0.116, 0.111